# Computed bond strengths (gas phase, 298.15 K, some bonds left out, machine-learned potential, ±0.4 kcal/mol)

## C1COCSC1

| bond | radicals formed | bond dissociation enthalpy (kcal/mol) |
| --- | --- | --- |
| C-H | [CH]1OCCCS1 + hydrogen atom ([H]) | 92.4 |
| C-H | [CH]1CCOCS1 + hydrogen atom ([H]) | 93.7 |
| C-H | [CH]1COCSC1 + hydrogen atom ([H]) | 99.6 |

## O=S(=O)(O)OCB(O)O

| bond | radicals formed | bond dissociation enthalpy (kcal/mol) |
| --- | --- | --- |
| O-S | O=[S](=O)O + [O]CB(O)O | 82.3 |
| C-O | [O]S(=O)(=O)O + [CH2]B(O)O | 85.6 |
| O-S | O=[S](=O)OCB(O)O + hydroxyl radical ([OH]) | 93.3 |
| C-H | O=S(=O)(O)O[CH]B(O)O + hydrogen atom ([H]) | 95.6 |
| C-B | [CH2]OS(=O)(=O)O + O[B]O | 105.3 |
| O-H | [O]S(=O)(=O)OCB(O)O + hydrogen atom ([H]) | 108.9 |
| O-H | [O]B(O)COS(=O)(=O)O + hydrogen atom ([H]) | 117.2 |
| B-O | O=S(=O)(O)OC[B]O + hydroxyl radical ([OH]) | 150.1 |

## C[SiH2]CN

| bond | radicals formed | bond dissociation enthalpy (kcal/mol) |
| --- | --- | --- |
| C-Si | C[SiH2] + [CH2]N | 77.7 |
| C-N | [CH2][SiH2]C + amino radical ([NH2]) | 80.2 |
| C-H | C[SiH2][CH]N + hydrogen atom ([H]) | 86.6 |
| C-Si | methyl radical ([CH3]) + NC[SiH2] | 90.7 |
| Si-H | C[SiH]CN + hydrogen atom ([H]) | 93.6 |
| N-H | C[SiH2]C[NH] + hydrogen atom ([H]) | 95.7 |
| C-H | [CH2][SiH2]CN + hydrogen atom ([H]) | 101.3 |